## Geometry, calculated (isolated molecules, Å, at the energy minimum)

24
C11H11FO
H 0.2015 -0.6640 2.4461
C -0.5367 -0.4361 1.6869
C 2.9592 0.8650 -3.5730
H 3.4567 1.6005 -2.9389
C 1.3718 -0.0923 0.1762
H -0.8908 0.8213 -2.7938
C 1.9453 0.2247 -1.0538
C -0.0074 -0.0916 0.3704
C -1.8333 -0.4962 2.0341
H 3.3780 -0.1240 -3.3798
C -0.8185 0.2454 -0.7255
C -0.2681 0.5625 -1.9495
H -4.3492 -0.7247 3.0814
O 1.5598 0.8760 -3.3661
F -1.2976 -1.1067 4.2410
H -3.7847 -1.1994 4.7930
C -3.5512 -0.9300 3.7760
C 1.1205 0.5536 -2.1231
H 3.1091 1.1243 -4.6153
H 3.0188 0.2105 -1.1573
C -2.2866 -0.8463 3.3624
H -2.6212 -0.2837 1.3243
H -1.8945 0.2589 -0.6208
H 2.0191 -0.3478 1.0053

Structure: C=C(F)/C=C/c1ccc(OC)cc1

24
C11H11FO
H -0.0546 0.9307 1.2145
C -0.0354 0.0353 0.6116
H 0.0147 -3.2254 -1.4414
C 1.0202 -1.3727 -1.0096
C 1.2173 4.3839 -0.2138
C 2.1269 0.7630 -0.4563
H 2.2031 4.7981 -0.0808
H -3.7053 -3.6919 0.8852
C -1.0382 -2.0708 0.0161
H -1.8380 -0.7078 1.4849
C 0.0105 -2.3057 -0.8747
C 1.0062 -0.1697 -0.2894
H -3.6122 -1.9249 0.7244
C 1.0738 3.0692 -0.3848
C -3.0569 -2.8279 0.9828
O -1.9843 -3.0428 0.0864
H -2.7016 -2.7533 2.0118
F -0.1661 2.5794 -0.5688
C 2.1606 2.1086 -0.4405
H 0.3592 5.0362 -0.2096
H 3.0861 0.2797 -0.6075
H 1.8342 -1.5685 -1.6954
C -1.0527 -0.9013 0.7711
H 3.1324 2.5786 -0.5161

Structure: C=C(F)/C=C\c1ccc(OC)cc1

22
C10H8FNO2
H -2.0498 -5.1637 1.3785
C -1.2937 -4.4211 1.1824
H 0.3294 -2.3390 0.6237
C -0.1241 2.6295 -0.7104
O 3.2849 3.5752 -0.9531
C 1.8951 1.3341 -0.3463
O 1.4828 4.7349 -1.2727
N 2.0693 3.7005 -0.9900
C -0.2754 0.2891 -0.0764
H 2.9727 1.2970 -0.3295
F -2.9336 -2.8528 0.7525
C -0.7206 -2.0883 0.5571
C -1.1346 -0.8539 0.2283
H 1.6220 -0.7004 0.2065
H -0.2521 -4.6862 1.2600
C -1.6300 -3.1762 0.8459
H -0.5821 3.5711 -0.9684
C 1.2557 2.5224 -0.6734
H -1.9595 1.5694 -0.4343
H -2.2006 -0.6713 0.1790
C 1.1246 0.2237 -0.0490
C -0.8803 1.5059 -0.4104

Structure: C=C(F)/C=C/c1ccc([N+](=O)[O-])cc1

17
C8H7FO
C -3.1364 -0.6059 -0.5431
H 2.0903 -1.3834 1.2285
C 1.4361 -0.6783 0.7342
C -0.9967 -0.4654 -0.0593
H -0.6474 1.4423 -1.0550
H 4.0243 0.0651 1.0516
C 0.1593 -1.0753 0.5565
C -1.3172 0.6529 -0.7788
F 1.3464 1.5033 -0.1906
C -2.7042 0.5579 -1.0898
H -3.2982 1.2613 -1.6452
H 3.8254 1.7600 0.3037
O -2.1223 -1.2435 0.0824
H -4.0917 -1.0961 -0.5121
C 3.3997 0.8121 0.5904
H -0.0753 -2.0589 0.9440
C 2.1078 0.5519 0.3825

Structure: C=C(F)/C=C\c1ccco1

16
C4H8BNO2
N 0.7403 1.4121 1.6767
C -0.3981 0.2275 -0.1221
H -2.2279 2.0897 0.2063
H 1.8702 -2.9826 -0.6045
H 1.6141 1.1682 1.2378
O 1.1856 -3.0089 -1.2718
H -1.3702 3.0758 1.5199
H 1.2723 -0.8248 0.5670
O -0.6881 -1.8937 -2.1129
H -1.2188 0.2483 -0.8290
C -0.3532 1.3528 0.8077
H -0.6750 -2.6515 -2.7004
C 0.4719 -0.7974 -0.1672
C -1.3704 2.2322 0.8442
B 0.3300 -1.9410 -1.2093
H 0.8174 2.2934 2.1577

Structure: C=C(N)/C=C/B(O)O

16
C4H8BNO2
B -1.7426 0.9290 0.4342
C -0.1988 -0.8840 -0.7952
H -2.2023 -0.6138 -1.1070
H 1.1690 1.3733 -0.4499
H 2.3797 0.7746 0.4955
O -3.0530 1.3126 0.3636
H 3.0471 -1.4511 0.1834
C 1.1435 -0.6334 -0.2593
C 2.0522 -1.6183 -0.2046
H 1.7920 -2.6152 -0.5239
O -0.9457 1.5194 1.3582
H -0.2305 -1.7424 -1.4569
N 1.4111 0.6657 0.2320
H -3.2457 1.9916 1.0135
H -0.0274 1.2110 1.2802
C -1.3487 -0.2192 -0.5639

Structure: C=C(N)/C=C\B(O)O